**Geometry and vibrations, calculated (gas phase, Å, at the energy minimum)**

C=CCC[C@@H](C=C)c1ccco1, C11H14O:

26
C11H14O
H 0.53 -0.04 -4.07
C -2.69 -1.29 0.55
C 1.07 1.28 0.14
H -0.74 1.59 -1.00
H 0.45 2.87 -1.16
H 2.14 1.47 0.03
H -1.09 -2.20 -0.77
H 1.98 -1.62 3.40
C -0.58 -0.55 0.55
H -3.59 -1.85 0.34
C 0.86 -0.22 0.39
C 0.33 1.79 -1.10
C 0.83 1.16 -2.37
H -0.93 0.18 -2.95
H 0.73 1.83 1.02
H 0.25 -1.61 2.74
C -1.39 -1.48 -0.03
C 1.29 -1.34 2.62
H 1.88 1.35 -2.61
H 1.20 -0.76 -0.51
H -3.25 0.22 2.09
C 0.11 0.39 -3.17
C 1.72 -0.68 1.54
O -1.29 0.19 1.44
C -2.57 -0.27 1.43
H 2.77 -0.42 1.46

Vibrational wavenumbers, cm⁻¹: 37, 58, 72, 86, 101, 127, 182, 219, 288, 327, 388, 440, 451, 515, 603, 611, 662, 690, 738, 751, 819, 860, 876, 877, 900, 937, 938, 940, 964, 985, 1018, 1018, 1027, 1038, 1079, 1099, 1099, 1124, 1184, 1219, 1240, 1242, 1282, 1306, 1322, 1325, 1352, 1378, 1382, 1422, 1454, 1458, 1487, 1494, 1551, 1643, 1690, 1693, 3031, 3034, 3034, 3080, 3092, 3132, 3139, 3142, 3152, 3233, 3239, 3255, 3266, 3291
Zero-point energy: 138.9 kcal/mol
Entropy at 298.15 K (vibrations below 60 cm^-1 counted as 60): 459.7 J/(mol K)
Rotational constants (GHz): 1.158, 0.787, 0.579

C=C[C@@H](C#CC)N=C=O, C7H7NO:

16
C7H7NO
H -1.97 2.46 -1.43
C -0.14 0.51 0.34
H 2.84 -1.81 -0.78
N -0.92 -1.49 1.47
C -0.91 2.53 -1.22
O -2.96 -1.87 0.31
C 2.04 -1.17 -0.46
H -0.71 3.48 -0.74
C -1.93 -1.64 0.83
C 0.23 -0.62 1.20
H 1.59 -2.33 1.24
C -0.49 1.42 -0.37
C 1.36 -1.45 0.65
H 1.81 -0.30 -1.05
H -0.37 2.51 -2.17
H 0.54 -0.23 2.17

Vibrational wavenumbers, cm⁻¹: 8, 20, 60, 101, 120, 173, 264, 319, 350, 406, 510, 562, 592, 624, 693, 823, 905, 957, 971, 1016, 1057, 1059, 1076, 1191, 1312, 1318, 1367, 1420, 1443, 1447, 1491, 1492, 1694, 2302, 2322, 3052, 3053, 3128, 3130, 3155, 3180, 3250
Zero-point energy: 76.4 kcal/mol
Entropy at 298.15 K (vibrations below 60 cm^-1 counted as 60): 421.0 J/(mol K)
Rotational constants (GHz): 1.624, 1.337, 0.831

C=C[C@@H](C)N=C=O, C5H7NO:

14
C5H7NO
H -1.53 -0.47 1.89
C 1.11 0.08 -1.70
H -1.70 -1.59 0.53
H -0.68 -1.00 -1.74
C 1.09 1.29 1.32
N 0.08 1.29 0.67
O 2.06 1.43 1.97
H 1.73 0.82 -1.21
H -1.66 0.75 -0.25
H -0.12 -1.37 1.30
C -0.08 -0.26 -1.22
C -0.73 0.27 0.03
C -1.04 -0.86 1.00
H 1.49 -0.37 -2.60

Vibrational wavenumbers, cm⁻¹: 32, 107, 124, 263, 298, 353, 437, 562, 598, 644, 695, 789, 903, 947, 1001, 1016, 1070, 1120, 1151, 1316, 1342, 1382, 1412, 1453, 1468, 1499, 1506, 1698, 2316, 3042, 3057, 3126, 3135, 3153, 3164, 3250
Zero-point energy: 70.7 kcal/mol
Entropy at 298.15 K (vibrations below 60 cm^-1 counted as 60): 359.1 J/(mol K)
Rotational constants (GHz): 3.772, 2.109, 1.542